Calculated conformers (gas phase, atoms numbered as in the SMILES, hydrogens last, from a machine-learned potential, ±0.4 kJ/mol)

**C=C[C@H](CC)OC/C=C\C1CC1**

conformer: shape | energy above the lowest (kJ/mol)
- 1: C1-C2-C3-C4 -115°; C2-C3-C4-C5 -61°; C2-C3-O6-C7 -68°; C3-O6-C7-C8 -69°; O6-C7-C8-C9 122° | 0.00
- 2: C1-C2-C3-C4 -123°; C2-C3-C4-C5 63°; C2-C3-O6-C7 -70°; C3-O6-C7-C8 -65°; O6-C7-C8-C9 -49° | 3.01
- 3: C1-C2-C3-C4 -119°; C2-C3-C4-C5 177°; C2-C3-O6-C7 -71°; C3-O6-C7-C8 -178°; O6-C7-C8-C9 176° | 4.37
- 4: C1-C2-C3-C4 -115°; C2-C3-C4-C5 -62°; C2-C3-O6-C7 -68°; C3-O6-C7-C8 -176°; O6-C7-C8-C9 -107° | 10.33
- 5: C1-C2-C3-C4 108°; C2-C3-C4-C5 173°; C2-C3-O6-C7 -80°; C3-O6-C7-C8 177°; O6-C7-C8-C9 -141° | 11.14

**C=C[C@H](CC)OC/C=C/CC#N**

- 1: C1-C2-C3-C4 -121°; C2-C3-C4-C5 177°; C2-C3-O6-C7 -69°; C3-O6-C7-C8 -83°; O6-C7-C8-C9 -9° | 0.00
- 2: C1-C2-C3-C4 -119°; C2-C3-C4-C5 176°; C2-C3-O6-C7 -69°; C3-O6-C7-C8 -69°; O6-C7-C8-C9 126° | 0.12
- 3: C1-C2-C3-C4 -121°; C2-C3-C4-C5 176°; C2-C3-O6-C7 -71°; C3-O6-C7-C8 -175°; O6-C7-C8-C9 -125° | 2.33
- 4: C1-C2-C3-C4 -121°; C2-C3-C4-C5 63°; C2-C3-O6-C7 -74°; C3-O6-C7-C8 -82°; O6-C7-C8-C9 -8° | 3.03
- 5: C1-C2-C3-C4 -122°; C2-C3-C4-C5 176°; C2-C3-O6-C7 -70°; C3-O6-C7-C8 -174°; O6-C7-C8-C9 -127° | 4.15